Isomers (calculated, gas phase, 298.15 K, from a machine-learned potential, ±1.4 kJ/mol):

C9H11NOS

| isomer | relative enthalpy (kJ/mol) |
| --- | --- |
| CS[C@H](C=O)Cc1ccncc1 | 0 |
| COc1ccc(N2C[C@H]2S)cc1 | 131 |
| C=C(C)C[C@H](N=O)c1cccs1 | 239 |

C15H27N5O3

| isomer | relative enthalpy (kJ/mol) |
| --- | --- |
| CC(=O)N[C@H]1NC[C@H]2CCC[C@H]2[C@H](OC(=O)N2CCNC2)[C@@H]1N | 0 |
| CC(=O)N[C@H]1NC[C@H]2CCC[C@H]2[C@@H](OC(=O)N2CCNC2)[C@@H]1N | 21 |
| CC(=O)N[C@H]1NC[C@H]2CCC[C@H]2[C@@H](OC(=O)N2CCNC2)[C@H]1N | 35 |
| CC(=O)N[C@H]1NC[C@H]2CCC[C@@H]2[C@@H](OC(=O)N2CCNC2)[C@@H]1N | 36 |

C16H25F2NO

| isomer | relative enthalpy (kJ/mol) |
| --- | --- |
| C=C[C@H]1CNC[C@@]23[C@H](CCC[C@@H]2O[C@@H](C(F)F)[C@@H]3C)C1 | 0 |
| C=C[C@H]1CNC[C@@]23[C@H](CCC[C@@H]2O[C@H](C(F)F)[C@@H]3C)C1 | 15 |
| C=C[C@H]1CNC[C@]23[C@H](CCC[C@H]2O[C@H](C(F)F)[C@@H]3C)C1 | 23 |
| C=C[C@H]1CNC[C@]23[C@@H](CCC[C@H]2O[C@@H](C(F)F)[C@H]3C)C1 | 31 |

C18H32BrN3O2

| isomer | relative enthalpy (kJ/mol) |
| --- | --- |
| C#CNCN1CC[C@]2([C@](C)(CC)CNC)[C@@H](C[C@@H](Br)[C@@H]2CO)OC1 | 0 |
| C#CNCN1CC[C@]2([C@](C)(CC)CNC)[C@@H](C[C@@H](Br)[C@H]2CO)OC1 | 13 |
| C#CNCN1CC[C@]2([C@](C)(CC)CNC)[C@@H](CO)[C@@H](Br)C[C@@H]2OC1 | 21 |
| C#CNCN1CC[C@]2([C@](C)(CC)CNC)[C@H](C[C@@H](Br)[C@H]2CO)OC1 | 44 |